# Isomers, computed (isolated molecules, 298.15 K)

## C7H6F4N4O2 (±0.3 kcal/mol)

{"isomer": "O=C(Nc1nnno1)[C@@]1(F)CC[C@H]1C(F)(F)F", "relative_enthalpy_kcal_per_mol": 0.0}
{"isomer": "O=C(Nc1nnno1)[C@@]1(F)CC[C@@H]1C(F)(F)F", "relative_enthalpy_kcal_per_mol": 0.0}

## C13H13ClOS (±0.7 kcal/mol)

{"isomer": "Cl[C@@H](CCOc1ccccc1)c1cccs1", "relative_enthalpy_kcal_per_mol": 0.0}
{"isomer": "C[S@@](=O)/C=C/C=C/C=C/c1ccc(Cl)cc1", "relative_enthalpy_kcal_per_mol": 34.5}

## C16H25N3S (±0.3 kcal/mol)

{"isomer": "CN1C[C@@H]2N[C@@H](CNc3ccccc3)CC[C@H]2C[C@H]1S", "relative_enthalpy_kcal_per_mol": 0.0}
{"isomer": "CN1C[C@@H]2N[C@@H](CNc3ccccc3)CC[C@H]2C[C@@H]1S", "relative_enthalpy_kcal_per_mol": 2.2}
{"isomer": "CN1C[C@@H]2N[C@H](CNc3ccccc3)CC[C@@H]2C[C@@H]1S", "relative_enthalpy_kcal_per_mol": 6.2}
{"isomer": "CN1C[C@@H]2N[C@@H](CNc3ccccc3)CC[C@@H]2C[C@H]1S", "relative_enthalpy_kcal_per_mol": 1.0}

## C9H11F3O (±0.2 kcal/mol)

{"isomer": "C=CO[C@@H](/C=C\\C(F)(F)F)C1CC1", "relative_enthalpy_kcal_per_mol": 2.6}
{"isomer": "C=CO[C@@H](/C=C/C(F)(F)F)C1CC1", "relative_enthalpy_kcal_per_mol": 0.0}

## C7H12O3 (±0.5 kcal/mol)

{"isomer": "C#C[C@@](O)(CCOC)OC", "relative_enthalpy_kcal_per_mol": 57.5}
{"isomer": "COC(=O)[C@@H]1CCCCO1", "relative_enthalpy_kcal_per_mol": 0.0}
{"isomer": "C#C[C@@H](O)[C@H](O)CCCO", "relative_enthalpy_kcal_per_mol": 43.8}
{"isomer": "COC(=O)[C@@H]1CC[C@H]1CO", "relative_enthalpy_kcal_per_mol": 10.8}
{"isomer": "COC/C=C/OCC(C)=O", "relative_enthalpy_kcal_per_mol": 35.2}

## C15H23N3O2 (±0.3 kcal/mol)

{"isomer": "CO[C@@H]1C[C@@H]2CCCC[C@]2(C(=O)CCc2cnn[nH]2)C1", "relative_enthalpy_kcal_per_mol": 0.0}
{"isomer": "CO[C@@H]1C[C@H]2CCCC[C@@]2(C(=O)CCc2cnn[nH]2)C1", "relative_enthalpy_kcal_per_mol": 0.8}
{"isomer": "CO[C@@H]1C[C@@H]2CCCC[C@@]2(C(=O)CCc2cnn[nH]2)C1", "relative_enthalpy_kcal_per_mol": 1.8}
{"isomer": "CO[C@@H]1C[C@H]2CCCC[C@]2(C(=O)CCc2cnn[nH]2)C1", "relative_enthalpy_kcal_per_mol": 2.2}

## C12H12OS (±0.2 kcal/mol)

{"isomer": "C=C/C=C(/Cc1ccccc1)C(=O)S", "relative_enthalpy_kcal_per_mol": 2.3}
{"isomer": "C=C/C=C(\\Cc1ccccc1)C(=O)S", "relative_enthalpy_kcal_per_mol": 0.0}

## C8H14N4OSi (±0.2 kcal/mol)

{"isomer": "CC(=O)/C(=C/[Si](C)(C)C)c1nnn[nH]1", "relative_enthalpy_kcal_per_mol": 0.0}
{"isomer": "CC(=O)/C(=C\\[Si](C)(C)C)c1nnn[nH]1", "relative_enthalpy_kcal_per_mol": 5.9}